**Computed conformers (gas phase, atoms numbered as in the SMILES, hydrogens last, machine-learned potential, ±0.4 kJ/mol)**

**CN[C@H]1C[C@](N)(C(F)F)c2ncccc21**

{"conformer": "1", "shape": "C1-N2-C3-C4 65°; C4-C5-N6-H23 55°; C4-C5-C7-F8 -57°", "energy_above_the_lowest_kj_per_mol": 0.00}
{"conformer": "2", "shape": "C1-N2-C3-C4 -176°; C4-C5-N6-H23 -70°; C4-C5-C7-F8 171°", "energy_above_the_lowest_kj_per_mol": 0.54}
{"conformer": "3", "shape": "C1-N2-C3-C4 161°; C4-C5-N6-H23 161°; C4-C5-C7-F8 -49°", "energy_above_the_lowest_kj_per_mol": 2.17}
{"conformer": "4", "shape": "C1-N2-C3-C4 -52°; C4-C5-N6-H23 170°; C4-C5-C7-F8 -175°", "energy_above_the_lowest_kj_per_mol": 3.68}
{"conformer": "5", "shape": "C1-N2-C3-C4 64°; C4-C5-N6-H23 -47°; C4-C5-C7-F8 68°", "energy_above_the_lowest_kj_per_mol": 3.77}

**CN[C@H]1C[C@@](N)(C(F)F)c2ncccc21**

{"conformer": "1", "shape": "C1-N2-C3-C4 68°; C4-C5-N6-H23 78°; C4-C5-C7-F8 -67°", "energy_above_the_lowest_kj_per_mol": 0.00}
{"conformer": "2", "shape": "C1-N2-C3-C4 -52°; C4-C5-N6-H23 74°; C4-C5-C7-F8 -64°", "energy_above_the_lowest_kj_per_mol": 3.56}
{"conformer": "3", "shape": "C1-N2-C3-C4 70°; C4-C5-N6-H23 -167°; C4-C5-C7-F8 54°", "energy_above_the_lowest_kj_per_mol": 7.32}
{"conformer": "4", "shape": "C1-N2-C3-C4 160°; C4-C5-N6-H23 74°; C4-C5-C7-F8 53°", "energy_above_the_lowest_kj_per_mol": 7.99}
{"conformer": "5", "shape": "C1-N2-C3-C4 68°; C4-C5-N6-H23 48°; C4-C5-C7-F8 -66°", "energy_above_the_lowest_kj_per_mol": 9.72}

**CP(C)[C@]1(NO)C[C@H]2CS[C@H]2[C@H](/C=C/c2nnc(C(C)(C)C)s2)C1**

{"conformer": "1", "shape": "C1-P2-C4-N5 30°; P2-C4-N5-O6 58°; C4-N5-O6-H32 127°; C11-C12-C13-C14 112°; C13-C14-C15-N16 -178°; P2 on C4 equatorial; N5 on C4 axial; C9 on C8 axial; S10 on C11 equatorial; C13 on C12 equatorial", "energy_above_the_lowest_kj_per_mol": 0.00}
{"conformer": "2", "shape": "C1-P2-C4-N5 179°; P2-C4-N5-O6 -176°; C4-N5-O6-H32 -128°; C11-C12-C13-C14 8°; C13-C14-C15-N16 -178°", "energy_above_the_lowest_kj_per_mol": 4.87}
{"conformer": "3", "shape": "C1-P2-C4-N5 -29°; P2-C4-N5-O6 -58°; C4-N5-O6-H32 -128°; C11-C12-C13-C14 -120°; C13-C14-C15-N16 1°; P2 on C4 equatorial; N5 on C4 axial; C9 on C8 axial; S10 on C11 equatorial; C13 on C12 equatorial", "energy_above_the_lowest_kj_per_mol": 6.92}
{"conformer": "4", "shape": "C1-P2-C4-N5 -173°; P2-C4-N5-O6 60°; C4-N5-O6-H32 -49°; C11-C12-C13-C14 117°; C13-C14-C15-N16 4°", "energy_above_the_lowest_kj_per_mol": 7.64}
{"conformer": "5", "shape": "C1-P2-C4-N5 -173°; P2-C4-N5-O6 61°; C4-N5-O6-H32 -49°; C11-C12-C13-C14 113°; C13-C14-C15-N16 -4°", "energy_above_the_lowest_kj_per_mol": 8.04}

**CP(C)[C@]1(NO)C[C@H]2CS[C@H]2[C@@H](/C=C/c2nnc(C(C)(C)C)s2)C1**

{"conformer": "1", "shape": "C1-P2-C4-N5 82°; P2-C4-N5-O6 61°; C4-N5-O6-H32 -49°; C11-C12-C13-C14 -114°; C13-C14-C15-N16 -179°", "energy_above_the_lowest_kj_per_mol": 0.00}
{"conformer": "2", "shape": "C1-P2-C4-N5 90°; P2-C4-N5-O6 -77°; C4-N5-O6-H32 126°; C11-C12-C13-C14 -122°; C13-C14-C15-N16 179°", "energy_above_the_lowest_kj_per_mol": 0.58}
{"conformer": "3", "shape": "C1-P2-C4-N5 -40°; P2-C4-N5-O6 -82°; C4-N5-O6-H32 129°; C11-C12-C13-C14 -118°; C13-C14-C15-N16 7°", "energy_above_the_lowest_kj_per_mol": 4.51}
{"conformer": "4", "shape": "C1-P2-C4-N5 48°; P2-C4-N5-O6 174°; C4-N5-O6-H32 128°; C11-C12-C13-C14 -123°; C13-C14-C15-N16 180°", "energy_above_the_lowest_kj_per_mol": 9.37}
{"conformer": "5", "shape": "C1-P2-C4-N5 80°; P2-C4-N5-O6 77°; C4-N5-O6-H32 -104°; C11-C12-C13-C14 -6°; C13-C14-C15-N16 14°; P2 on C4 axial; N5 on C4 equatorial; C9 on C8 axial; S10 on C11 axial; C13 on C12 equatorial", "energy_above_the_lowest_kj_per_mol": 12.68}

**CP(C)[C@]1(NO)C[C@H]2CS[C@@H]2[C@H](/C=C\c2nnc(C(C)(C)C)s2)C1**

{"conformer": "1", "shape": "C1-P2-C4-N5 -76°; P2-C4-N5-O6 -175°; C4-N5-O6-H32 -115°; C11-C12-C13-C14 151°; C13-C14-C15-N16 13°", "energy_above_the_lowest_kj_per_mol": 0.00}
{"conformer": "2", "shape": "C1-P2-C4-N5 72°; P2-C4-N5-O6 176°; C4-N5-O6-H32 131°; C11-C12-C13-C14 153°; C13-C14-C15-N16 18°", "energy_above_the_lowest_kj_per_mol": 6.57}
{"conformer": "3", "shape": "C1-P2-C4-N5 178°; P2-C4-N5-O6 79°; C4-N5-O6-H32 -106°; C11-C12-C13-C14 85°; C13-C14-C15-N16 175°", "energy_above_the_lowest_kj_per_mol": 8.13}
{"conformer": "4", "shape": "C1-P2-C4-N5 -49°; P2-C4-N5-O6 -89°; C4-N5-O6-H32 125°; C11-C12-C13-C14 154°; C13-C14-C15-N16 13°", "energy_above_the_lowest_kj_per_mol": 9.17}
{"conformer": "5", "shape": "C1-P2-C4-N5 55°; P2-C4-N5-O6 171°; C4-N5-O6-H32 126°; C11-C12-C13-C14 169°; C13-C14-C15-N16 -3°; P2 on C4 axial; N5 on C4 equatorial; C9 on C8 equatorial; S10 on C11 equatorial; C13 on C12 axial", "energy_above_the_lowest_kj_per_mol": 10.32}

**Cc1nc(Sc2cnnc(S(C)(=O)=O)n2)c(O)s1**

{"conformer": "1", "shape": "N3-C4-S5-C6 -128°; C4-S5-C6-C7 179°; N9-C10-S11-C12 17°; C4-C16-O17-H26 -99°; hydrogen bond O17-H···O14 2.02 Å", "energy_above_the_lowest_kj_per_mol": 0.00}
{"conformer": "2", "shape": "N3-C4-S5-C6 -130°; C4-S5-C6-C7 169°; N9-C10-S11-C12 19°; C4-C16-O17-H26 -61°; hydrogen bond O17-H···N15 2.00 Å", "energy_above_the_lowest_kj_per_mol": 0.60}
{"conformer": "3", "shape": "N3-C4-S5-C6 132°; C4-S5-C6-C7 -169°; N9-C10-S11-C12 -17°; C4-C16-O17-H26 56°; hydrogen bond O17-H···N15 1.96 Å", "energy_above_the_lowest_kj_per_mol": 0.66}
{"conformer": "4", "shape": "N3-C4-S5-C6 80°; C4-S5-C6-C7 -7°; N9-C10-S11-C12 -4°; C4-C16-O17-H26 -1°", "energy_above_the_lowest_kj_per_mol": 11.46}